**Electron affinities of radicals (calculated, gas phase, 298.15 K, from a machine-learned potential, ±0.02 eV)**

radical	anion	electron affinity (eV)
N#Cc1ccccc1[NH]	N#Cc1ccccc1[NH-]	2.422
N#Cc1ccccc1[O]	N#Cc1ccccc1[O-]	3.053
[NH]C(=O)c1ccccc1Br	[NH-]C(=O)c1ccccc1Br	3.103